Calculated reaction thermochemistry (gas phase, 298.15 K, machine-learned potential, ±3 kJ/mol)

reaction	type	ΔH (kJ/mol)
O=C(O)C1C2C=C3C(C=CC31)CC2 ⇌ O=C(O)C1C=CC2=CC=CC21 + C=C (ethylene)	reverse of the Diels-Alder reaction with ethylene	-47.9
O=C(O)C1C=CC2=CC=CC21Cl + Cl (hydrogen chloride) ⇌ O=C(O)C1C=CC2=CC=CC21 + ClCl (chlorine)	reverse of the chlorination of a saturated carbon	112.3
CC1C=CC2=CC=CC21 + O=C=O (carbon dioxide) ⇌ O=C(O)CC1C=CC2=CC=CC21	reverse of the loss of carbon dioxide	24.2
O=C(O)CC1C2C=C3C(C=CC31)CC2 ⇌ O=C(O)CC1C=CC2=CC=CC21 + C=C (ethylene)	reverse of the Diels-Alder reaction with ethylene	-59.5
Nc1ccc(C2C=CC3=CC=CC32)cc1 + 2 O (water) ⇌ O=[N+]([O-])c1ccc(C2C=CC3=CC=CC32)cc1 + 3 [H][H] (hydrogen)	reverse of the reduction of the nitro group with hydrogen	455.0
O=[N+]([O-])c1ccc(C2C=CC3=CC=CC32)cc1[N+](=O)[O-] + O (water) ⇌ O=[N+]([O-])c1ccc(C2C=CC3=CC=CC32)cc1 + O[N+](=O)[O-] (nitric acid)	reverse of the nitration of the aromatic ring with nitric acid	83.2
OB(O)C1C=CC2=CC(Br)C(Br)C21 ⇌ OB(O)C1C=CC2=CC=CC21 + BrBr (bromine)	reverse of the addition of bromine to the C=C bond	111.2